Calculated isomers (gas phase, 298.15 K)

**C6H8O4 (±0.2 kcal/mol)**

isomer: ΔH relative to the lowest isomer listed (kcal/mol)
- O=C[C@@H](/C=C/O)CC(=O)O: 2.1
- O=C[C@@H](/C=C\O)CC(=O)O: 0.0

**C5H8FN5O2 (±0.2 kcal/mol)**

- CO[C@@](F)(/C=N\O)c1nn[nH]c1N: 0.4
- CO[C@@](F)(/C=N/O)c1nn[nH]c1N: 0.0

**C8H12O2 (±0.5 kcal/mol)**

- C=CC/C=C/[C@@H](C=O)OC: 31.5
- C=C[C@@H](C=O)/C=C\CCO: 20.4
- O=C[C@@H](/C=C\O)C1CCC1: 18.7
- COC(=O)C/C=C/C1CC1: 10.3
- CC(=O)O/C=C\CC1CC1: 8.2
- C=C(C)C/C=C/C(=O)OC: 0.0

**C19H18O3 (±0.9 kcal/mol)**

- C#C/C=C/c1cc(C(=O)OC)c2cc(CC)c(OC)cc2c1: 31.8
- CC(C)(C)c1cccc(C(=O)Oc2occ3ccccc23)c1: 0.0

**C9H12O4 (±0.6 kcal/mol)**

- COC(=O)/C=C/[C@@H]1C[C@H]1C(=O)OC: 9.7
- CC(=O)O/C=C\[C@@H]1C[C@@H]1OC(C)=O: 8.6
- CC(=O)O[C@@H]1C[C@@H]1/C=C\CC(=O)O: 0.6
- CC(=O)O/C(=C\CC(=O)O)C1CC1: 0.0

**C15H22BrFN3OP (±0.3 kcal/mol)**

- CN(CCO)c1ccncc1/C=N\[C@@H]1C[C@@](F)(P(C)C)[C@@H]1Br: 6.9
- CN(CCO)c1ccncc1/C=N/[C@@H]1C[C@](F)(P(C)C)[C@@H]1Br: 6.1
- CN(CCO)c1ccncc1/C=N/[C@@H]1C[C@@](F)(P(C)C)[C@@H]1Br: 6.1
- CN(CCO)c1ccncc1/C=N/[C@@H]1C[C@@](F)(P(C)C)[C@H]1Br: 0.0